## Bonds broken and formed (calculated, gas phase, 298.15 K, bond dissociation enthalpies in kJ/mol, from a machine-learned potential, ±2 kJ/mol)

CC(CBr)C(F)(F)F + O (water) → CC(CO)C(F)(F)F + Br (hydrogen bromide); broken C-Br in CC(CBr)C(F)(F)F 294.4, O-H in O (water) 496.4; formed C-O in CC(CO)C(F)(F)F 395.3, Br-H in Br (hydrogen bromide) 364.7; ΔH 790.8 - 760.0 = 30.8 kJ/mol

COc1cnc(N)nn1 + S (hydrogen sulfide) → NS + COc1cncnn1; broken N-C in COc1cnc(N)nn1 463.5, S-H in S (hydrogen sulfide) 380.5; formed N-S in NS 278.6, C-H in COc1cncnn1 466.9; ΔH 844.0 - 745.5 = 98.5 kJ/mol

COC(Cl)CO + BrBr (bromine) → OCC(Cl)OCBr + Br (hydrogen bromide); broken C-H in COC(Cl)CO 413.8, Br-Br in BrBr (bromine) 192.5; formed C-Br in OCC(Cl)OCBr 290.9, H-Br in Br (hydrogen bromide) 364.7; ΔH 606.3 - 655.6 = -49.3 kJ/mol